Enthalpies of isomers of C4H9NO2S (computed, isolated molecules, 298.15 K, ±0.18 kcal/mol)

isomer                  enthalpy above the lowest of these (kcal/mol)
N[C@@H]1C[C@@H](O)OCS1  0.0
N[C@@H]1C[C@H](O)OCS1   0.4